# Bond lengths and angles of CC(C)(C)[C@@H](N)CS (computed, gas phase, atoms numbered as in the SMILES, hydrogens last)

| bond | length (Å) |
| --- | --- |
| C1-C2 | 1.527 |
| C2-C3 | 1.530 |
| C2-C4 | 1.528 |
| C2-C5 | 1.547 |
| C5-N6 | 1.460 |
| C5-C7 | 1.524 |
| C7-S8 | 1.816 |
| C1-H9 | 1.089 |
| C1-H10 | 1.091 |
| C1-H11 | 1.090 |
| C3-H12 | 1.090 |
| C3-H13 | 1.090 |
| C3-H14 | 1.092 |
| C4-H15 | 1.091 |
| C4-H16 | 1.089 |
| C4-H17 | 1.092 |
| C5-H18 | 1.102 |
| N6-H19 | 1.010 |
| N6-H20 | 1.013 |
| C7-H21 | 1.086 |
| C7-H22 | 1.090 |
| S8-H23 | 1.338 |

| angle | value (degrees) |
| --- | --- |
| C1-C2-C3 | 109.0 |
| C1-C2-C4 | 109.8 |
| C1-C2-C5 | 111.4 |
| C3-C2-C4 | 108.0 |
| C3-C2-C5 | 108.6 |
| C4-C2-C5 | 109.8 |
| C2-C5-N6 | 110.7 |
| C2-C5-C7 | 112.6 |
| N6-C5-C7 | 107.8 |
| C5-C7-S8 | 113.7 |